Effects of one substituent (calculated, isolated molecules, 298.15 K, ±0.6 kcal/mol)

Addition of water to the C≡N bond with O:

| substituent | molecule | product | reaction enthalpy (kcal/mol) |
| --- | --- | --- | --- |
| nitro | N#CC(N)C[N+](=O)[O-] | NC(=O)C(N)C[N+](=O)[O-] | -24.3 |
| trifluoromethyl | N#CC(N)CC(F)(F)F | NC(=O)C(N)CC(F)(F)F | -23.7 |
| trifluoromethoxy | N#CC(N)COC(F)(F)F | NC(=O)C(N)COC(F)(F)F | -22.9 |
| bromo | N#CC(N)CBr | NC(=O)C(N)CBr | -22.7 |
| formyl | N#CC(N)CC=O | NC(=O)C(N)CC=O | -22.6 |
| fluoro | N#CC(N)CF | NC(=O)C(N)CF | -22.3 |
| 2-furyl | N#CC(N)Cc1ccco1 | NC(=O)C(N)Cc1ccco1 | -21.9 |
| hydroxy | N#CC(N)CO | NC(=O)C(N)CO | -21.8 |
| 4-(trifluoromethyl)phenyl | N#CC(N)Cc1ccc(C(F)(F)F)cc1 | NC(=O)C(N)Cc1ccc(C(F)(F)F)cc1 | -21.5 |
| hydroxymethyl | N#CC(N)CCO | NC(=O)C(N)CCO | -21.4 |
| 4-chlorophenyl | N#CC(N)Cc1ccc(Cl)cc1 | NC(=O)C(N)Cc1ccc(Cl)cc1 | -21.2 |
| 4-fluorophenyl | N#CC(N)Cc1ccc(F)cc1 | NC(=O)C(N)Cc1ccc(F)cc1 | -21.1 |
| 2-oxopropyl | CC(=O)CCC(N)C#N | CC(=O)CCC(N)C(N)=O | -21.1 |
| dimethylphosphino | CP(C)CC(N)C#N | CP(C)CC(N)C(N)=O | -21.0 |
| phenyl | N#CC(N)Cc1ccccc1 | NC(=O)C(N)Cc1ccccc1 | -21.0 |
| methoxymethyl | COCCC(N)C#N | COCCC(N)C(N)=O | -20.9 |
| mercapto | N#CC(N)CS | NC(=O)C(N)CS | -20.8 |
| H | CC(N)C#N | CC(N)C(N)=O | -20.2 |
| chloromethyl | N#CC(N)CCCl | NC(=O)C(N)CCCl | -20.0 |
| ethyl | CCCC(N)C#N | CCCC(N)C(N)=O | -19.6 |

Bond dissociation enthalpy:

| substituent | molecule | product | bond dissociation enthalpy (kcal/mol) |
| --- | --- | --- | --- |
| formyl | CC(C)(C)CC(C=O)CN | CC(C)(C)[CH]C(C=O)CN + [H] | 97.5 |
| dimethylamino | CN(C)C(CN)CC(C)(C)C | CN(C)C([CH]C(C)(C)C)CN + [H] | 97.8 |
| 4-nitrophenyl | CC(C)(C)CC(CN)c1ccc([N+](=O)[O-])cc1 | CC(C)(C)[CH]C(CN)c1ccc([N+](=O)[O-])cc1 + [H] | 98.3 |
| amino | CC(C)(C)CC(N)CN | CC(C)(C)[CH]C(N)CN + [H] | 98.7 |
| H | CC(C)(C)CCCN | CC(C)(C)[CH]CCN + [H] | 99.1 |
| hydroxy | CC(C)(C)CC(O)CN | CC(C)(C)[CH]C(O)CN + [H] | 99.8 |